**Heats of reaction (calculated, isolated molecules, 298.15 K, ±0.02 eV)**

{"reaction": "OC1CCC(O)C1 -> O=C1CCC(O)C1 + hydrogen ([H][H])", "reaction_enthalpy_ev": 0.575, "delta_g_ev": 0.180}
{"reaction": "OC1CCC(O)C1 + chlorine (ClCl) -> OC1CCC(O)C1Cl + hydrogen chloride (Cl)", "reaction_enthalpy_ev": -1.326, "delta_g_ev": -1.321}
{"reaction": "OC1CCC(O)C1 + chlorine (ClCl) -> OC1CC(O)C(Cl)C1 + hydrogen chloride (Cl)", "reaction_enthalpy_ev": -1.346, "delta_g_ev": -1.310}
{"reaction": "OC1CCC(O)C1 -> OC1CC=CC1 + water (O)", "reaction_enthalpy_ev": 0.437, "delta_g_ev": -0.056}